# Enthalpies of isomers (calculated, isolated molecules, 298.15 K, machine-learned potential, ±1 kJ/mol)

## C7H13NO2S

isomer: enthalpy above the lowest of these (kJ/mol)
- O=C[C@H](O)[C@H]1CCCNCS1: 3
- O=C[C@H](O)[C@@H]1CCCNCS1: 0

## C14H13NO2

- C=C(CO/C=C\c1ccc(C#N)cc1)C(C)=O: 0
- C=C(CO/C=C/c1ccc(C#N)cc1)C(C)=O: 4